# Computed geometry and vibrations (gas phase, Å, at the energy minimum)

## C=C(C)CC=C=CC(C)=O, C9H12O

22
C=C(C)CC=C=CC(C)=O C9H12O
H -0.714 -2.131 -0.278
C -1.527 -0.510 -1.417
H 2.581 -0.036 0.326
H -3.005 0.324 -2.670
C -1.686 0.512 -0.320
H -0.457 -2.271 -2.023
H -0.139 1.941 -1.038
H 0.756 2.261 2.782
C 0.260 1.448 0.922
H -2.538 1.154 -0.545
H -2.148 -1.182 -3.316
C 2.441 -0.464 1.318
C 0.971 1.518 2.024
C -2.265 -0.452 -2.527
H -1.884 0.013 0.631
C -0.495 -1.573 -1.190
H 0.494 -1.130 -1.063
H 1.614 -1.171 1.253
H 3.342 -0.979 1.635
C -0.450 1.367 -0.171
O 2.739 0.749 3.348
C 2.111 0.612 2.318

Harmonic vibrations (cm^-1): 43, 48, 62, 102, 118, 146, 192, 202, 271, 356, 380, 415, 472, 522, 537, 582, 596, 724, 753, 806, 846, 902, 920, 922, 993, 1009, 1013, 1046, 1054, 1075, 1123, 1204, 1261, 1279, 1305, 1333, 1396, 1415, 1431, 1451, 1471, 1478, 1482, 1490, 1503, 1707, 1744, 2006, 3029, 3040, 3049, 3091, 3092, 3120, 3131, 3143, 3144, 3167, 3174, 3232
Zero-point energy: 115.2 kcal/mol
Entropy at 298.15 K (vibrations below 60 cm^-1 counted as 60): 449.8 J/(mol K)
Rotational constants (GHz): 3.069, 0.577, 0.504

## Cc1snc(CCCn2nc(N(C)N)nc2F)c1[N+](=O)[O-], C10H14FN7O2S

35
Cc1snc(CCCn2nc(N(C)N)nc2F)c1[N+](=O)[O-] C10H14FN7O2S
H 2.297 3.492 1.396
N 0.909 0.748 -0.879
C 1.826 2.703 1.990
H 2.443 2.500 2.860
C -0.649 -0.723 2.993
C -0.361 -1.169 -2.772
C -0.600 0.334 -2.790
N 2.952 0.902 0.899
H -0.230 -1.640 3.402
H -1.103 -3.024 -2.001
O 1.375 -1.800 1.367
N -2.816 -1.008 -0.293
N 1.699 1.466 1.237
H 0.034 0.799 -3.545
H 0.635 -1.357 -2.378
C -1.253 -0.974 1.654
H 3.154 1.112 -0.076
H 0.165 -0.005 2.891
C -0.728 -1.537 0.512
C 0.753 1.446 0.238
H 2.847 -0.105 0.958
C -1.641 -1.529 -0.589
N -0.298 0.947 -1.510
H -1.638 0.576 -3.012
N 0.604 -2.081 0.456
N -0.445 2.095 0.369
F -2.235 2.115 -1.103
O 0.888 -2.806 -0.489
S -2.843 -0.523 1.282
H -0.368 -1.515 -3.806
C -1.034 1.742 -0.740
H -2.374 -1.903 -2.501
C -1.408 -1.979 -2.001
H -1.397 -0.330 3.679
H 0.839 3.031 2.300

Harmonic vibrations (cm^-1): 27, 54, 58, 70, 81, 90, 114, 127, 152, 187, 204, 208, 212, 226, 246, 257, 278, 290, 310, 312, 330, 361, 381, 394, 422, 435, 491, 504, 539, 572, 604, 620, 640, 663, 686, 697, 769, 782, 790, 809, 828, 870, 893, 897, 953, 965, 1005, 1035, 1051, 1058, 1079, 1091, 1114, 1141, 1155, 1215, 1228, 1241, 1254, 1279, 1303, 1330, 1363, 1367, 1387, 1392, 1407, 1418, 1427, 1437, 1449, 1453, 1478, 1480, 1494, 1495, 1498, 1500, 1508, 1546, 1553, 1596, 1599, 1632, 1695, 3011, 3047, 3057, 3063, 3068, 3114, 3119, 3122, 3127, 3133, 3140, 3170, 3437, 3537
Zero-point energy: 167.7 kcal/mol
Entropy at 298.15 K (vibrations below 60 cm^-1 counted as 60): 601.4 J/(mol K)
Rotational constants (GHz): 0.373, 0.308, 0.288

## O=C(O)c1cc(C[C@H](OC(=O)c2nnsn2)C(F)(F)F)on1, C9H5F3N4O5S

27
O=C(O)c1cc(C[C@H](OC(=O)c2nnsn2)C(F)(F)F)on1 C9H5F3N4O5S
C 0.456 -1.260 -2.182
C -1.968 1.683 0.192
N -0.411 -2.242 -1.791
C 1.216 -0.452 -1.183
O -3.445 3.209 -0.823
H -4.178 3.250 -1.451
F 3.389 -0.550 2.772
O -0.331 2.059 1.514
H -1.788 -0.557 0.227
O 1.269 -1.106 -0.006
C -1.450 0.411 0.548
N -1.315 2.667 0.760
C -0.425 0.719 1.379
C 0.617 -0.094 2.057
F 3.833 -1.470 0.871
N -0.991 -2.781 -2.814
C 2.859 -1.208 1.738
H 0.985 0.432 2.937
O -3.633 1.031 -1.342
F 2.389 -2.369 2.191
C 1.773 -0.362 1.099
H 2.232 0.561 0.749
H 0.191 -1.046 2.368
S -0.432 -2.052 -4.193
O 1.687 0.623 -1.410
C -3.098 1.922 -0.735
N 0.567 -1.017 -3.472

Harmonic vibrations (cm^-1): 8, 17, 30, 37, 43, 50, 58, 76, 95, 128, 168, 174, 191, 229, 261, 309, 314, 327, 351, 415, 430, 475, 502, 519, 553, 568, 576, 590, 624, 657, 662, 675, 681, 719, 774, 791, 798, 799, 843, 853, 880, 890, 931, 964, 1000, 1010, 1019, 1046, 1105, 1115, 1180, 1193, 1202, 1219, 1222, 1236, 1297, 1318, 1335, 1343, 1372, 1383, 1438, 1477, 1488, 1500, 1520, 1644, 1806, 1824, 3082, 3112, 3143, 3277, 3773
Zero-point energy: 101.1 kcal/mol
Entropy at 298.15 K (vibrations below 60 cm^-1 counted as 60): 612.0 J/(mol K)
Rotational constants (GHz): 0.287, 0.213, 0.137

## CC(=O)N[C@H](CO)[C@H]1C[C@@H]1Oc1cccc(NC(F)(F)F)c1NO, C14H18F3N3O4

42
CC(=O)N[C@H](CO)[C@H]1C[C@@H]1Oc1cccc(NC(F)(F)F)c1NO C14H18F3N3O4
C 0.161 -0.946 -0.191
N -0.259 2.901 1.174
H -1.965 3.660 0.772
H 0.268 -1.556 2.239
C 3.067 -1.047 -4.610
C 0.007 -0.248 3.927
H -0.232 1.250 5.442
C -0.538 -1.112 -1.497
C -0.132 1.820 2.096
O -1.575 2.808 0.563
H 0.044 -3.748 -4.430
C 0.132 -0.539 2.570
C 1.917 -1.901 -4.142
H -2.008 -2.576 -2.939
H 0.399 -2.956 -2.029
H 3.234 -0.171 -3.987
N 1.138 -1.368 -3.176
O -0.852 -3.770 -4.061
O 1.704 -3.002 -4.637
H 0.056 -1.056 4.643
C 0.022 -2.056 -2.525
H -1.155 -2.732 -0.094
F -2.452 3.301 4.781
C -0.234 2.091 3.461
H -2.000 -1.130 0.172
C 0.065 0.506 1.660
C -0.163 1.049 4.385
H -1.198 -1.728 -4.262
H 0.357 2.725 0.389
F -0.755 3.472 6.072
H 2.860 -0.725 -5.629
N -0.356 3.438 3.839
H -0.997 -0.210 -1.885
H 3.964 -1.659 -4.631
F -1.346 5.150 4.845
H -0.401 4.052 3.038
C -1.216 3.824 4.869
H 1.066 -1.514 -0.007
H 1.422 -0.490 -2.777
O 0.181 0.362 0.308
C -1.075 -2.505 -3.498
C -1.153 -1.661 -0.236

Harmonic vibrations (cm^-1): 12, 17, 23, 30, 44, 52, 59, 61, 71, 91, 108, 120, 125, 138, 182, 209, 222, 232, 239, 244, 285, 303, 339, 341, 353, 404, 422, 449, 453, 481, 493, 517, 524, 546, 569, 590, 600, 609, 625, 635, 660, 673, 682, 718, 755, 792, 802, 836, 849, 876, 882, 887, 902, 904, 941, 985, 988, 1002, 1017, 1024, 1054, 1062, 1073, 1091, 1103, 1112, 1119, 1123, 1149, 1165, 1179, 1192, 1195, 1216, 1230, 1247, 1257, 1267, 1294, 1302, 1321, 1327, 1337, 1347, 1368, 1375, 1401, 1411, 1444, 1468, 1477, 1479, 1486, 1496, 1504, 1508, 1524, 1550, 1555, 1654, 1661, 1728, 2991, 3027, 3059, 3086, 3136, 3141, 3146, 3154, 3157, 3196, 3225, 3235, 3243, 3517, 3563, 3634, 3657, 3823
Zero-point energy: 205.6 kcal/mol
Entropy at 298.15 K (vibrations below 60 cm^-1 counted as 60): 699.7 J/(mol K)
Rotational constants (GHz): 0.629, 0.077, 0.075

## CC(=O)N[C@H](CO)[C@@H]1C[C@H]1Oc1cccc(NC(F)(F)F)c1NO, C14H18F3N3O4

42
CC(=O)N[C@H](CO)[C@@H]1C[C@H]1Oc1cccc(NC(F)(F)F)c1NO C14H18F3N3O4
N -0.912 0.323 -1.110
H 1.616 1.453 -0.726
H -1.383 -1.476 -2.699
H -0.147 2.318 3.136
H 2.679 3.586 1.180
N -2.372 -1.573 -2.495
C -1.896 -0.471 -0.433
C 2.963 -0.370 0.489
C 4.171 -1.086 1.031
H 3.591 1.335 1.358
H 3.562 2.957 -1.414
N 2.821 0.918 0.863
H -3.354 -0.740 2.611
H -4.274 -2.849 -1.010
H 4.619 -0.574 1.879
C -3.935 -1.858 0.860
C -0.091 0.704 1.644
F -2.881 -3.796 -2.853
H 1.443 1.412 3.068
O -1.495 0.671 1.693
C -2.666 -1.425 -1.128
C 0.561 1.907 1.066
H 0.375 -0.264 1.514
H 4.909 -1.164 0.234
H 0.767 -0.620 -1.223
C 1.846 1.823 0.277
H 3.880 -2.092 1.318
C -3.682 -2.119 -0.482
F -2.475 -2.489 -4.511
H -4.728 -2.395 1.362
O 2.168 -0.942 -0.251
C 0.531 1.700 2.566
O 3.715 3.211 -0.501
F -4.317 -2.301 -3.391
C -2.148 -0.254 0.923
C -3.004 -2.526 -3.288
H -0.143 2.634 0.684
H 1.755 3.884 -0.290
C 2.473 3.207 0.178
H -1.374 0.814 -1.869
C -3.177 -0.942 1.565
O 0.006 -0.533 -1.828

Harmonic vibrations (cm^-1): 15, 29, 35, 46, 62, 65, 80, 82, 100, 116, 127, 131, 147, 186, 194, 213, 230, 242, 265, 281, 287, 302, 325, 344, 370, 383, 399, 448, 454, 495, 498, 513, 534, 562, 578, 595, 608, 619, 632, 638, 662, 676, 699, 731, 742, 798, 806, 826, 831, 877, 889, 893, 905, 910, 930, 968, 984, 985, 1024, 1028, 1045, 1060, 1063, 1070, 1078, 1101, 1104, 1114, 1120, 1156, 1177, 1192, 1195, 1213, 1222, 1238, 1245, 1286, 1308, 1311, 1316, 1340, 1344, 1354, 1386, 1394, 1404, 1412, 1420, 1427, 1477, 1481, 1496, 1502, 1512, 1517, 1536, 1568, 1569, 1643, 1652, 1724, 3037, 3048, 3059, 3094, 3139, 3146, 3161, 3165, 3172, 3194, 3216, 3234, 3242, 3482, 3492, 3532, 3629, 3838
Zero-point energy: 205.9 kcal/mol
Entropy at 298.15 K (vibrations below 60 cm^-1 counted as 60): 678.8 J/(mol K)
Rotational constants (GHz): 0.387, 0.127, 0.112